Calculated geometry (isolated molecules, Å, at the energy minimum):

32
C13H17NO
H -0.490 3.515 1.997
C -1.898 -1.752 0.262
H 1.034 2.067 3.353
H -2.609 -5.050 -2.471
O -2.263 -3.521 -1.220
C 1.663 0.858 -0.950
C -1.503 -2.433 -0.908
N 1.333 -0.228 -1.738
H -1.551 -0.136 1.598
C -0.497 2.766 1.203
H -0.890 -4.632 -2.305
H -2.748 -2.137 0.805
H 1.853 3.496 0.017
C -0.118 -0.158 -0.033
H 1.969 3.727 1.762
H -1.970 -3.597 -3.271
H 1.980 0.785 2.582
H 2.495 1.485 -1.217
H -0.103 -2.506 -2.556
C 0.802 0.947 0.109
H -0.644 3.275 0.250
H 1.814 -0.504 -2.572
C 0.248 -0.862 -1.196
H -1.349 2.107 1.365
C -1.902 -4.231 -2.385
H 0.239 0.599 2.776
C 1.029 1.317 2.560
C -1.221 -0.634 0.697
H 2.932 2.472 0.979
C -0.424 -2.000 -1.658
C 0.824 1.989 1.198
C 1.965 2.977 0.970
SMILES: COc1ccc2c(C(C)(C)C)c[nH]c2c1